Bonds broken and formed (computed, gas phase, 298.15 K, bond dissociation enthalpies in kJ/mol, ±1.8 kJ/mol)

OCCNCCl + hydrogen bromide, Br -> OCBr + CNCCl: ΔH 25.5 kJ/mol
  broken: C-C in OCCNCCl 344.8, Br-H in hydrogen bromide, Br 364.7
  formed: C-Br in OCBr 287.5, C-H in CNCCl 396.5